# Conformers of C#C[C@@H]1C[C@@H]2NC[C@@H](SCc3nnco3)C[C@@]23CCN[C@]13O (calculated, isolated molecules, atoms numbered as in the SMILES, hydrogens last, machine-learned potential, ±0.4 kJ/mol)

conformer	shape	energy above the lowest (kJ/mol)
1	C7-C8-S9-C10 -151°; C8-S9-C10-C11 -59°; S9-C10-C11-N12 107°; N20-C21-O22-H42 -40°	0.0
2	C7-C8-S9-C10 -58°; C8-S9-C10-C11 -57°; S9-C10-C11-N12 102°; N20-C21-O22-H42 54°; C4 on C5 axial; S9 on C8 axial; C18 on C17 axial; C21 on C17 equatorial	4.2
3	C7-C8-S9-C10 -160°; C8-S9-C10-C11 -94°; S9-C10-C11-N12 111°; N20-C21-O22-H42 -69°; C4 on C5 axial; S9 on C8 axial; C18 on C17 axial; C21 on C17 equatorial	5.8
4	C7-C8-S9-C10 -66°; C8-S9-C10-C11 84°; S9-C10-C11-N12 -112°; N20-C21-O22-H42 -39°	6.1
5	C7-C8-S9-C10 -58°; C8-S9-C10-C11 -56°; S9-C10-C11-N12 100°; N20-C21-O22-H42 -72°; C4 on C5 axial; S9 on C8 axial; C18 on C17 axial; C21 on C17 equatorial	7.4